**Electron affinities of radicals, computed (isolated molecules, 298.15 K, ±0.5 kcal/mol)**

radical: anion | electron affinity (kcal/mol)
C[C](C=O)N(C)C: C[C-](C=O)N(C)C | 26.8
COC1C[C](C(N)=O)C1: COC1C[C-](C(N)=O)C1 | 32.4
[S]C1CCCC(S)CC1: [S-]C1CCCC(S)CC1 | 52.9
COC1CC(C([NH])=O)C1: COC1CC(C([NH-])=O)C1 | 68.2
FC([S])CBr: FC([S-])CBr | 68.8
CC(=CP(C)C)B([O])O: CC(=CP(C)C)B([O-])O | 70.1
[C]#Cc1cocc1C#C: [C-]#Cc1cocc1C#C | 73.7
CCCC(=O)[CH]C(=O)O: CCCC(=O)[CH-]C(=O)O | 75.1
CCCC(=O)CC([O])=O: CCCC(=O)CC(=O)[O-] | 89.0
O=C(O)[CH]C(=O)[N+](=O)[O-]: O=C(O)[CH-]C(=O)[N+](=O)[O-] | 98.7
[O]C(=O)CC(=O)[N+](=O)[O-]: O=C([O-])CC(=O)[N+](=O)[O-] | 102.9